Acidities of COCC(N)CO, computed (isolated molecules, 298.15 K, from a machine-learned potential, ±0.4 kcal/mol):

| ion formed | atom | deprotonation enthalpy (kcal/mol) |
| --- | --- | --- |
| COCC(N)C[O-] | O | 371.6 |
| COCC([NH-])CO | N | 381.0 |